Computed conformers (isolated molecules, atoms numbered as in the SMILES, hydrogens last, ±0.004 eV)

**CCO[C@H]1C[C@H](CCCc2cccc(O)c2)N[C@H](C(C)C)[C@H](C)C1**

conformer: shape | ΔE (eV)
1: C1-C2-O3-C4 177°; C2-O3-C4-C5 153°; C5-C6-C7-C8 62°; C6-C7-C8-C9 87°; C7-C8-C9-C10 -56° | 0.000
2: C1-C2-O3-C4 -174°; C2-O3-C4-C5 159°; C5-C6-C7-C8 -63°; C6-C7-C8-C9 83°; C7-C8-C9-C10 56° | 0.070
3: C1-C2-O3-C4 170°; C2-O3-C4-C5 66°; C5-C6-C7-C8 57°; C6-C7-C8-C9 174°; C7-C8-C9-C10 -180° | 0.141
4: C1-C2-O3-C4 -178°; C2-O3-C4-C5 -72°; C5-C6-C7-C8 174°; C6-C7-C8-C9 -56°; C7-C8-C9-C10 -58° | 0.189
5: C1-C2-O3-C4 177°; C2-O3-C4-C5 82°; C5-C6-C7-C8 -81°; C6-C7-C8-C9 62°; C7-C8-C9-C10 177° | 0.210

**CCO[C@H]1C[C@H](CCCc2cccc(O)c2)N[C@H](C(C)C)[C@@H](C)C1**

1: C1-C2-O3-C4 179°; C2-O3-C4-C5 156°; C5-C6-C7-C8 169°; C6-C7-C8-C9 -83°; C7-C8-C9-C10 65° | 0.000
2: C1-C2-O3-C4 -178°; C2-O3-C4-C5 155°; C5-C6-C7-C8 61°; C6-C7-C8-C9 62°; C7-C8-C9-C10 56° | 0.038
3: C1-C2-O3-C4 179°; C2-O3-C4-C5 156°; C5-C6-C7-C8 166°; C6-C7-C8-C9 177°; C7-C8-C9-C10 62° | 0.093
4: C1-C2-O3-C4 -84°; C2-O3-C4-C5 152°; C5-C6-C7-C8 -74°; C6-C7-C8-C9 180°; C7-C8-C9-C10 -65° | 0.182
5: C1-C2-O3-C4 170°; C2-O3-C4-C5 70°; C5-C6-C7-C8 170°; C6-C7-C8-C9 177°; C7-C8-C9-C10 -179° | 0.219

**CCO[C@H]1C[C@H](CCCc2cccc(O)c2)N[C@@H](C(C)C)[C@H](C)C1**

1: C1-C2-O3-C4 -62°; C2-O3-C4-C5 -180°; C5-C6-C7-C8 151°; C6-C7-C8-C9 -62°; C7-C8-C9-C10 -42°; hydrogen bond O15-H···O3 1.93 Å | 0.000
2: C1-C2-O3-C4 84°; C2-O3-C4-C5 84°; C5-C6-C7-C8 65°; C6-C7-C8-C9 174°; C7-C8-C9-C10 -178° | 0.212
3: C1-C2-O3-C4 -178°; C2-O3-C4-C5 82°; C5-C6-C7-C8 62°; C6-C7-C8-C9 176°; C7-C8-C9-C10 63° | 0.236
4: C1-C2-O3-C4 -83°; C2-O3-C4-C5 151°; C5-C6-C7-C8 -73°; C6-C7-C8-C9 175°; C7-C8-C9-C10 -66° | 0.290
5: C1-C2-O3-C4 85°; C2-O3-C4-C5 82°; C5-C6-C7-C8 -59°; C6-C7-C8-C9 -177°; C7-C8-C9-C10 -63° | 0.299

**CCO[C@H]1C[C@H](CCCc2cccc(O)c2)N[C@@H](C(C)C)[C@@H](C)C1**

1: C1-C2-O3-C4 -179°; C2-O3-C4-C5 75°; C5-C6-C7-C8 180°; C6-C7-C8-C9 -178°; C7-C8-C9-C10 -178° | 0.000
2: C1-C2-O3-C4 -85°; C2-O3-C4-C5 152°; C5-C6-C7-C8 172°; C6-C7-C8-C9 177°; C7-C8-C9-C10 61° | 0.016
3: C1-C2-O3-C4 -177°; C2-O3-C4-C5 160°; C5-C6-C7-C8 150°; C6-C7-C8-C9 70°; C7-C8-C9-C10 -173° | 0.019
4: C1-C2-O3-C4 -84°; C2-O3-C4-C5 152°; C5-C6-C7-C8 161°; C6-C7-C8-C9 71°; C7-C8-C9-C10 -88° | 0.022
5: C1-C2-O3-C4 -179°; C2-O3-C4-C5 160°; C5-C6-C7-C8 166°; C6-C7-C8-C9 175°; C7-C8-C9-C10 60° | 0.063

**CCO[C@H]1C[C@H](CCCc2nonc2NO)OCS1**

1: C1-C2-O3-C4 -180°; C2-O3-C4-C5 167°; C5-C6-C7-C8 -48°; C6-C7-C8-C9 -56°; C7-C8-C9-C10 -55°; O3 on C4 axial; C7 on C6 equatorial | 0.000
2: C1-C2-O3-C4 -178°; C2-O3-C4-C5 167°; C5-C6-C7-C8 -57°; C6-C7-C8-C9 -172°; C7-C8-C9-C10 -175°; O3 on C4 axial; C7 on C6 equatorial | 0.162
3: C1-C2-O3-C4 59°; C2-O3-C4-C5 62°; C5-C6-C7-C8 -69°; C6-C7-C8-C9 82°; C7-C8-C9-C10 -152°; O3 on C4 axial; C7 on C6 equatorial; hydrogen bond O16-H···O17 1.99 Å | 0.220
4: C1-C2-O3-C4 72°; C2-O3-C4-C5 144°; C5-C6-C7-C8 -43°; C6-C7-C8-C9 -65°; C7-C8-C9-C10 -56°; O3 on C4 axial; C7 on C6 equatorial; hydrogen bond O16-H···O17 1.85 Å | 0.229
5: C1-C2-O3-C4 82°; C2-O3-C4-C5 94°; C5-C6-C7-C8 64°; C6-C7-C8-C9 175°; C7-C8-C9-C10 178°; O3 on C4 axial; C7 on C6 equatorial | 0.262

**CCO[C@H]1C[C@H](CCO)CCCCO1**

1: C1-C2-O3-C4 -81°; C2-O3-C4-C5 172°; C5-C6-C7-C8 60°; C6-C7-C8-O9 55°; C7-C8-O9-H28 -79°; hydrogen bond O9-H···O3 1.98 Å | 0.000
2: C1-C2-O3-C4 -86°; C2-O3-C4-C5 167°; C5-C6-C7-C8 169°; C6-C7-C8-O9 -173°; C7-C8-O9-H28 -177° | 0.033
3: C1-C2-O3-C4 -86°; C2-O3-C4-C5 167°; C5-C6-C7-C8 170°; C6-C7-C8-O9 -176°; C7-C8-O9-H28 60° | 0.035
4: C1-C2-O3-C4 88°; C2-O3-C4-C5 164°; C5-C6-C7-C8 55°; C6-C7-C8-O9 -81°; C7-C8-O9-H28 -180° | 0.035
5: C1-C2-O3-C4 -175°; C2-O3-C4-C5 174°; C5-C6-C7-C8 -64°; C6-C7-C8-O9 178°; C7-C8-O9-H28 -56° | 0.110